# Calculated electron affinities of radicals (isolated molecules, 298.15 K, from a machine-learned potential, ±2 kJ/mol)

radical	anion	electron affinity (kJ/mol)
CCC1CCC[C]1C=O	CCC1CCC[C-]1C=O	153.9
CCC1CCCC1C[O]	CCC1CCCC1C[O-]	189.6
CCC1CCCC1[NH]	CCC1CCCC1[NH-]	92.4
CCC1CCCC1[O]	CCC1CCCC1[O-]	189.8